Calculated effects of one substituent (isolated molecules, 298.15 K, from a machine-learned potential, ±0.5 kcal/mol)

**Bond dissociation enthalpy**

| substituent | molecule | product | bond dissociation enthalpy (kcal/mol) |
| --- | --- | --- | --- |
| tert-butyl | CC#CCC(CN)C(C)(C)C | [CH2]C#CC + CC(C)(C)[CH]CN | 75.4 |
| cyclopropyl | CC#CCC(CN)C1CC1 | [CH2]C#CC + NC[CH]C1CC1 | 76.0 |
| isopropyl | CC#CCC(CN)C(C)C | [CH2]C#CC + CC(C)[CH]CN | 76.8 |
| bromo | CC#CCC(Br)CN | [CH2]C#CC + NC[CH]Br | 78.4 |
| H | CC#CCCCN | [CH2]C#CC + [CH2]CN | 78.4 |
| propargyl | C#CCC(CN)CC#CC | C#CC[CH]CN + [CH2]C#CC | 79.2 |

**Deprotonation enthalpy**

| substituent | molecule | product | deprotonation enthalpy (kcal/mol) |
| --- | --- | --- | --- |
| nitro | NC(CCO)C[N+](=O)[O-] | NC([CH-][N+](=O)[O-])CCO | 342.8 |
| formyl | NC(CC=O)CCO | NC([CH-]C=O)CCO | 350.6 |
| acetyl | CC(=O)CC(N)CCO | CC(=O)[CH-]C(N)CCO | 351.2 |
| carboxy | NC(CCO)CC(=O)O | NC([CH-]C(=O)O)CCO | 357.1 |
| methylsulfonyl | CS(=O)(=O)CC(N)CCO | CS(=O)(=O)[CH-]C(N)CCO | 358.7 |
| methoxycarbonyl | COC(=O)CC(N)CCO | COC(=O)[CH-]C(N)CCO | 360.4 |
| carbamoyl | NC(=O)CC(N)CCO | NC(=O)[CH-]C(N)CCO | 361.7 |
| cyano | N#CCC(N)CCO | N#C[CH-]C(N)CCO | 363.6 |

| substituent | molecule | product | deprotonation enthalpy (kcal/mol) |
| --- | --- | --- | --- |
| nitro | C=Cc1c[nH]c([N+](=O)[O-])n1 | C=Cc1c[n-]c([N+](=O)[O-])n1 | 326.0 |
| cyano | C=Cc1c[nH]c(C#N)n1 | C=Cc1c[n-]c(C#N)n1 | 326.3 |
| carboxy | C=Cc1c[nH]c(C(=O)O)n1 | C=Cc1c[n-]c(C(=O)O)n1 | 331.1 |
| trifluoromethyl | C=Cc1c[nH]c(C(F)(F)F)n1 | C=Cc1c[n-]c(C(F)(F)F)n1 | 331.4 |
| bromo | C=Cc1c[nH]c(Br)n1 | C=Cc1c[n-]c(Br)n1 | 334.3 |
| chloro | C=Cc1c[nH]c(Cl)n1 | C=Cc1c[n-]c(Cl)n1 | 334.9 |
| acetoxy | C=Cc1c[nH]c(OC(C)=O)n1 | C=Cc1c[n-]c(OC(C)=O)n1 | 335.1 |
| fluoro | C=Cc1c[nH]c(F)n1 | C=Cc1c[n-]c(F)n1 | 335.4 |
| formyl | C=Cc1c[nH]c(C=O)n1 | C=Cc1c[n-]c(C=O)n1 | 335.7 |
| phenyl | C=Cc1c[nH]c(-c2ccccc2)n1 | C=Cc1c[n-]c(-c2ccccc2)n1 | 337.6 |
| hydroxymethyl | C=Cc1c[nH]c(CO)n1 | C=Cc1c[n-]c(CO)n1 | 337.8 |
| ethynyl | C#Cc1nc(C=C)c[nH]1 | C#Cc1nc(C=C)c[n-]1 | 337.9 |
| methoxycarbonyl | C=Cc1c[nH]c(C(=O)OC)n1 | C=Cc1c[n-]c(C(=O)OC)n1 | 338.7 |
| benzyl | C=Cc1c[nH]c(Cc2ccccc2)n1 | C=Cc1c[n-]c(Cc2ccccc2)n1 | 342.5 |
| hydroxy | C=Cc1c[nH]c(O)n1 | C=Cc1c[n-]c(O)n1 | 342.8 |
| dimethylamino | C=Cc1c[nH]c(N(C)C)n1 | C=Cc1c[n-]c(N(C)C)n1 | 343.3 |
| tert-butyl | C=Cc1c[nH]c(C(C)(C)C)n1 | C=Cc1c[n-]c(C(C)(C)C)n1 | 343.5 |
| cyclopropyl | C=Cc1c[nH]c(C2CC2)n1 | C=Cc1c[n-]c(C2CC2)n1 | 344.3 |
| isopropyl | C=Cc1c[nH]c(C(C)C)n1 | C=Cc1c[n-]c(C(C)C)n1 | 344.4 |
| H | C=Cc1c[nH]cn1 | C=Cc1c[n-]cn1 | 344.6 |